**Bond dissociation enthalpy by substituent (computed, isolated molecules, 298.15 K, machine-learned potential, ±2 kJ/mol)**

| substituent | molecule | product | bond dissociation enthalpy (kJ/mol) |
| --- | --- | --- | --- |
| vinyl | C=CCOCC=C | [CH2]C=C + C=CC[O] | 296 |
| 4-pyridyl | C=CCOCc1ccncc1 | C=CC[O] + [CH2]c1ccncc1 | 309 |
| cyano | C=CCOCC#N | C=CC[O] + [CH2]C#N | 319 |
| carbamoyl | C=CCOCC(N)=O | C=CC[O] + [CH2]C(N)=O | 349 |
| benzyl | C=CCOCCc1ccccc1 | C=CC[O] + [CH2]Cc1ccccc1 | 365 |
| hydroxymethyl | C=CCOCCO | C=CC[O] + [CH2]CO | 367 |
| bromo | C=CCOCBr | C=CC[O] + [CH2]Br | 368 |
| methoxy | C=CCOCOC | C=CC[O] + [CH2]OC | 373 |

| substituent | molecule | product | bond dissociation enthalpy (kJ/mol) |
| --- | --- | --- | --- |
| carboxymethyl | O=C(O)CCC(O)c1ccccc1 | O=C(O)CC[C](O)c1ccccc1 + [H] | 341 |
| methoxymethyl | COCCC(O)c1ccccc1 | COCC[C](O)c1ccccc1 + [H] | 344 |
| carbamoyl | NC(=O)CC(O)c1ccccc1 | NC(=O)C[C](O)c1ccccc1 + [H] | 347 |
| H | CC(O)c1ccccc1 | C[C](O)c1ccccc1 + [H] | 351 |
| formyl | O=CCC(O)c1ccccc1 | O=CC[C](O)c1ccccc1 + [H] | 356 |
| hydroxy | OCC(O)c1ccccc1 | OC[C](O)c1ccccc1 + [H] | 363 |

| substituent | molecule | product | bond dissociation enthalpy (kJ/mol) |
| --- | --- | --- | --- |
| ethyl | CCCC(=O)NCC(C)=O | CCC[C]=O + CC(=O)C[NH] | 409 |
| bromo | CC(=O)CNC(=O)CBr | CC(=O)C[NH] + O=[C]CBr | 412 |
| mercapto | CC(=O)CNC(=O)CS | CC(=O)C[NH] + O=[C]CS | 413 |
| acetoxy | CC(=O)CNC(=O)COC(C)=O | CC(=O)C[NH] + CC(=O)OC[C]=O | 415 |
| trifluoromethyl | CC(=O)CNC(=O)CC(F)(F)F | CC(=O)C[NH] + O=[C]CC(F)(F)F | 415 |
| methoxycarbonyl | COC(=O)CC(=O)NCC(C)=O | COC(=O)C[C]=O + CC(=O)C[NH] | 418 |
| hydroxy | CC(=O)CNC(=O)CO | CC(=O)C[NH] + O=[C]CO | 419 |
| carbamoyl | CC(=O)CNC(=O)CC(N)=O | CC(=O)C[NH] + NC(=O)C[C]=O | 421 |